# Conformers, computed (gas phase, atoms numbered as in the SMILES, hydrogens last, ±0.4 kJ/mol)

## COC(=O)C/N=C(/C[Si](C)(C)C)OC

conformer	shape	relative energy (kJ/mol)
1	C1-O2-C3-O4 0°; O2-C3-C5-N6 -176°; C3-C5-N6-C7 -75°; N6-C7-C8-Si9 -83°; C7-C8-Si9-C10 65°	0.00
2	C1-O2-C3-O4 0°; O2-C3-C5-N6 -175°; C3-C5-N6-C7 -72°; N6-C7-C8-Si9 -1°; C7-C8-Si9-C10 -62°	4.44
3	C1-O2-C3-O4 0°; O2-C3-C5-N6 175°; C3-C5-N6-C7 70°; N6-C7-C8-Si9 -4°; C7-C8-Si9-C10 -60°	4.46
4	C1-O2-C3-O4 -1°; O2-C3-C5-N6 -19°; C3-C5-N6-C7 -68°; N6-C7-C8-Si9 -84°; C7-C8-Si9-C10 -55°	4.69

## COC(=O)C/N=C(\C[Si](C)(C)C)OC

conformer	shape	relative energy (kJ/mol)
1	C1-O2-C3-O4 -1°; O2-C3-C5-N6 159°; C3-C5-N6-C7 77°; N6-C7-C8-Si9 -116°; C7-C8-Si9-C10 -108°	0.00
2	C1-O2-C3-O4 1°; O2-C3-C5-N6 -152°; C3-C5-N6-C7 -79°; N6-C7-C8-Si9 117°; C7-C8-Si9-C10 -137°	0.07
3	C1-O2-C3-O4 1°; O2-C3-C5-N6 -157°; C3-C5-N6-C7 -82°; N6-C7-C8-Si9 -94°; C7-C8-Si9-C10 -56°	2.49
4	C1-O2-C3-O4 1°; O2-C3-C5-N6 -161°; C3-C5-N6-C7 -79°; N6-C7-C8-Si9 -96°; C7-C8-Si9-C10 177°	2.51